# Conformers, calculated (isolated molecules, atoms numbered as in the SMILES, hydrogens last, machine-learned potential, ±0.1 kcal/mol)

## O=C(O)c1cccc(C(=O)OC[N+](=O)[O-])c1

conformer	shape	ΔE (kcal/mol)
1	O1-C2-O3-H17 0°; O1-C2-C4-C5 1°; C7-C8-C9-O10 2°; C8-C9-O11-C12 -178°; C9-O11-C12-N13 79°	0.00
2	O1-C2-O3-H17 0°; O1-C2-C4-C5 179°; C7-C8-C9-O10 1°; C8-C9-O11-C12 -177°; C9-O11-C12-N13 80°	0.05
3	O1-C2-O3-H17 0°; O1-C2-C4-C5 0°; C7-C8-C9-O10 176°; C8-C9-O11-C12 177°; C9-O11-C12-N13 -80°	0.17
4	O1-C2-O3-H17 0°; O1-C2-C4-C5 179°; C7-C8-C9-O10 175°; C8-C9-O11-C12 176°; C9-O11-C12-N13 -81°	0.50

## C[Si](C)(C)CO[C@H]1C[C@@H]1OC(=O)C1CCC1

conformer	shape	ΔE (kcal/mol)
1	C1-Si2-C5-O6 59°; Si2-C5-O6-C7 175°; C5-O6-C7-C8 -153°; C8-C9-O10-C11 -161°; C9-O10-C11-O12 -2°	0.00
2	C1-Si2-C5-O6 -65°; Si2-C5-O6-C7 169°; C5-O6-C7-C8 -155°; C8-C9-O10-C11 -161°; C9-O10-C11-O12 -2°	0.02
3	C1-Si2-C5-O6 -179°; Si2-C5-O6-C7 172°; C5-O6-C7-C8 -153°; C8-C9-O10-C11 -159°; C9-O10-C11-O12 -3°	0.48
4	C1-Si2-C5-O6 -39°; Si2-C5-O6-C7 -70°; C5-O6-C7-C8 -148°; C8-C9-O10-C11 -163°; C9-O10-C11-O12 -3°	1.06

## NC[C@H]1CCC(=O)[C@H](C2CC2)C1

conformer	shape	ΔE (kcal/mol)
1	H13-N1-C2-C3 -76°; N1-C2-C3-C4 63°; C6-C8-C9-C10 149°	0.00
2	H13-N1-C2-C3 173°; N1-C2-C3-C4 174°; C6-C8-C9-C10 149°	0.06
3	H13-N1-C2-C3 -62°; N1-C2-C3-C4 63°; C6-C8-C9-C10 148°	0.21
4	H13-N1-C2-C3 77°; N1-C2-C3-C4 -60°; C6-C8-C9-C10 146°	0.53
5	H13-N1-C2-C3 -69°; N1-C2-C3-C4 170°; C6-C8-C9-C10 88°	2.85